# Computed bonds broken and formed (isolated molecules, 298.15 K, bond dissociation enthalpies in kcal/mol, from a machine-learned potential, ±0.5 kcal/mol)

NCc1csc(Br)n1 + water (O) → OCc1csc(Br)n1 + ammonia (N)
Broken: C-N in NCc1csc(Br)n1 74.4, O-H in water (O) 118.6
Formed: C-O in OCc1csc(Br)n1 82.2, N-H in ammonia (N) 107.2
ΔH = 193.0 - 189.4 = 3.6 kcal/mol